Calculated bond dissociation enthalpies (isolated molecules, 298.15 K, from a machine-learned potential, ±0.5 kcal/mol)

ClC12CCCC1CCN2:

bond	radicals formed	bond dissociation enthalpy (kcal/mol)
C-Cl	[Cl] (chlorine atom) + C1C[C]2NCCC2C1	85.4
C-H	ClC12CCCC1C[CH]N2 + [H] (hydrogen atom)	94.0
C-H	ClC12CCC[C]1CCN2 + [H] (hydrogen atom)	96.8
C-H	ClC12CC[CH]C1CCN2 + [H] (hydrogen atom)	98.1
N-H	ClC12CCCC1CC[N]2 + [H] (hydrogen atom)	98.5
C-H	ClC12C[CH]CC1CCN2 + [H] (hydrogen atom)	98.8
C-H	ClC12CCCC1[CH]CN2 + [H] (hydrogen atom)	99.0
C-H	ClC12[CH]CCC1CCN2 + [H] (hydrogen atom)	99.2

CC(=O)C1CC(C2CC2)CO1:

bond	radicals formed	bond dissociation enthalpy (kcal/mol)
C-C	C[C]=O (acetyl radical) + [CH]1CC(C2CC2)CO1	78.3
C-H	CC(=O)[C]1CC(C2CC2)CO1 + [H] (hydrogen atom)	80.0
C-C	[CH3] (methyl radical) + O=[C]C1CC(C2CC2)CO1	85.2
C-H	CC(=O)C1CC(C2CC2)[CH]O1 + [H] (hydrogen atom)	94.1
C-H	CC(=O)C1C[C](C2CC2)CO1 + [H] (hydrogen atom)	95.3
C-H	[CH2]C(=O)C1CC(C2CC2)CO1 + [H] (hydrogen atom)	95.9
C-C	CC(=O)C1C[CH]CO1 + [CH]1CC1	97.3
C-H	CC(=O)C1[CH]C(C2CC2)CO1 + [H] (hydrogen atom)	100.0
C-H	CC(=O)C1CC([C]2CC2)CO1 + [H] (hydrogen atom)	106.7
C-H	CC(=O)C1CC(C2[CH]C2)CO1 + [H] (hydrogen atom)	108.9

CC(=O)CC1CCC=C1c1ccc(Cl)cc1:

bond	radicals formed	bond dissociation enthalpy (kcal/mol)
C-C	[CH2]C(C)=O + Clc1ccc(C2=CCC[CH]2)cc1	69.9
C-H	CC(=O)CC1C[CH]C=C1c1ccc(Cl)cc1 + [H] (hydrogen atom)	79.4
C-H	CC(=O)C[C]1CCC=C1c1ccc(Cl)cc1 + [H] (hydrogen atom)	83.9
C-C	C[C]=O (acetyl radical) + [CH2]C1CCC=C1c1ccc(Cl)cc1	84.4
C-C	[CH3] (methyl radical) + O=[C]CC1CCC=C1c1ccc(Cl)cc1	84.5
C-H	CC(=O)[CH]C1CCC=C1c1ccc(Cl)cc1 + [H] (hydrogen atom)	90.9
C-H	[CH2]C(=O)CC1CCC=C1c1ccc(Cl)cc1 + [H] (hydrogen atom)	96.2
C-H	CC(=O)CC1[CH]CC=C1c1ccc(Cl)cc1 + [H] (hydrogen atom)	97.0
C-Cl	CC(=O)CC1CCC=C1c1cc[c]cc1 + [Cl] (chlorine atom)	97.3
C-H	CC(=O)CC1CCC=C1c1[c]cc(Cl)cc1 + [H] (hydrogen atom)	112.3
C-H	CC(=O)CC1CC[C]=C1c1ccc(Cl)cc1 + [H] (hydrogen atom)	113.1
C-H	CC(=O)CC1CCC=C1c1c[c]c(Cl)cc1 + [H] (hydrogen atom)	114.2
C-C	CC(=O)CC1[C]=CCC1 + Clc1cc[c]cc1	121.5

CC(=O)Oc1nc(C2CC2)co1:

bond	radicals formed	bond dissociation enthalpy (kcal/mol)
C-O	C[C]=O (acetyl radical) + [O]c1nc(C2CC2)co1	59.4
C-C	[CH3] (methyl radical) + O=[C]Oc1nc(C2CC2)co1	96.5
C-H	[CH2]C(=O)Oc1nc(C2CC2)co1 + [H] (hydrogen atom)	100.2
C-H	CC(=O)Oc1nc([C]2CC2)co1 + [H] (hydrogen atom)	100.8
C-O	CC([O])=O + [c]1nc(C2CC2)co1	105.7
C-H	CC(=O)Oc1nc(C2[CH]C2)co1 + [H] (hydrogen atom)	108.9
C-C	CC(=O)Oc1n[c]co1 + [CH]1CC1	121.9
C-H	CC(=O)Oc1nc(C2CC2)[c]o1 + [H] (hydrogen atom)	121.9

COC(=O)c1cc2cccc(O)c2[nH]1:

bond	radicals formed	bond dissociation enthalpy (kcal/mol)
O-H	COC(=O)c1cc2cccc([O])c2[nH]1 + [H] (hydrogen atom)	80.7
C-O	[CH3] (methyl radical) + [O]C(=O)c1cc2cccc(O)c2[nH]1	89.6
N-H	COC(=O)C1=Cc2cccc(O)c2[N]1 + [H] (hydrogen atom)	91.3
C-H	[CH2]OC(=O)c1cc2cccc(O)c2[nH]1 + [H] (hydrogen atom)	99.2
C-O	C[O] (methoxy radical) + O=[C]c1cc2cccc(O)c2[nH]1	101.1
C-O	COC(=O)c1cc2ccc[c]c2[nH]1 + [OH] (hydroxyl radical)	112.1
C-H	COC(=O)c1cc2c[c]cc(O)c2[nH]1 + [H] (hydrogen atom)	113.1
C-H	COC(=O)c1cc2cc[c]c(O)c2[nH]1 + [H] (hydrogen atom)	113.8
C-H	COC(=O)c1cc2[c]ccc(O)c2[nH]1 + [H] (hydrogen atom)	114.2
C-C	CO[C]=O + Oc1cccc2c[c][nH]c12	116.4
C-H	COC(=O)c1[c]c2cccc(O)c2[nH]1 + [H] (hydrogen atom)	120.7

CC(=O)Nc1cnc(C=O)cn1:

bond	radicals formed	bond dissociation enthalpy (kcal/mol)
C-N	C[C]=O (acetyl radical) + [NH]c1cnc(C=O)cn1	86.8
C-C	[CH3] (methyl radical) + O=[C]Nc1cnc(C=O)cn1	89.8
C-H	CC(=O)Nc1cnc([C]=O)cn1 + [H] (hydrogen atom)	93.2
C-C	CC(=O)Nc1cn[c]cn1 + [CH]=O (formyl radical)	95.0
C-H	[CH2]C(=O)Nc1cnc(C=O)cn1 + [H] (hydrogen atom)	97.9
N-H	CC(=O)[N]c1cnc(C=O)cn1 + [H] (hydrogen atom)	102.5
C-H	CC(=O)Nc1[c]nc(C=O)cn1 + [H] (hydrogen atom)	109.3
C-H	CC(=O)Nc1cnc(C=O)[c]n1 + [H] (hydrogen atom)	109.7
C-N	CC([NH])=O + O=Cc1cn[c]cn1	111.5

O=C(CCc1ccccc1)Nc1cccc(F)c1:

bond	radicals formed	bond dissociation enthalpy (kcal/mol)
C-C	[CH2]C(=O)Nc1cccc(F)c1 + [CH2]c1ccccc1 (benzyl radical)	75.5
C-N	O=[C]CCc1ccccc1 + [NH]c1cccc(F)c1	85.4
C-H	O=C(C[CH]c1ccccc1)Nc1cccc(F)c1 + [H] (hydrogen atom)	88.1
C-C	O=[C]Nc1cccc(F)c1 + [CH2]Cc1ccccc1	90.0
C-H	O=C([CH]Cc1ccccc1)Nc1cccc(F)c1 + [H] (hydrogen atom)	94.7
N-H	O=C(CCc1ccccc1)[N]c1cccc(F)c1 + [H] (hydrogen atom)	98.8
C-C	[CH2]CC(=O)Nc1cccc(F)c1 + [c]1ccccc1 (phenyl radical)	104.2
C-N	[NH]C(=O)CCc1ccccc1 + Fc1c[c]ccc1	111.6
C-H	O=C(CCc1[c]cccc1)Nc1cccc(F)c1 + [H] (hydrogen atom)	112.4
C-H	O=C(CCc1c[c]ccc1)Nc1cccc(F)c1 + [H] (hydrogen atom)	112.8
C-H	O=C(CCc1cc[c]cc1)Nc1cccc(F)c1 + [H] (hydrogen atom)	113.0
C-H	O=C(CCc1ccccc1)Nc1c[c]cc(F)c1 + [H] (hydrogen atom)	113.1
C-H	O=C(CCc1ccccc1)Nc1[c]ccc(F)c1 + [H] (hydrogen atom)	114.3
C-H	O=C(CCc1ccccc1)Nc1[c]c(F)ccc1 + [H] (hydrogen atom)	115.7
C-H	O=C(CCc1ccccc1)Nc1cc[c]c(F)c1 + [H] (hydrogen atom)	115.8
C-F	O=C(CCc1ccccc1)Nc1c[c]ccc1 + [F] (fluorine atom)	126.5

C#CCNC(N)=O:

bond	radicals formed	bond dissociation enthalpy (kcal/mol)
C-N	C#C[CH2] + [NH]C(N)=O	78.2
C-H	C#C[CH]NC(N)=O + [H] (hydrogen atom)	82.3
C-N	C#CC[NH] + N[C]=O	94.1
C-N	C#CCN[C]=O + [NH2] (amino radical)	97.0
N-H	C#CC[N]C(N)=O + [H] (hydrogen atom)	103.6
N-H	C#CCNC([NH])=O + [H] (hydrogen atom)	107.9
C-C	[C]#C + [CH2]NC(N)=O	116.4
C-H	[C]#CCNC(N)=O + [H] (hydrogen atom)	133.3